# Tautomeric equilibria (calculated, isolated molecules, 298.15 K, from a machine-learned potential, ±0.4 kcal/mol)

| tautomer A | tautomer B | ΔH (A to B) (kcal/mol) | ΔG (A to B) (kcal/mol) |
| --- | --- | --- | --- |
| CC(CF)C[N+](=O)[O-] | CC(C=[N+]([O-])O)CF | 11.6 | 11.6 |
| CCc1cccc(C=O)n1 | CC=C1C=CC=C(C=O)N1 | 17.5 | 17.3 |